**Calculated electron affinities of radicals (isolated molecules, 298.15 K, ±0.6 kcal/mol)**

radical: anion, electron affinity (kcal/mol)
[CH2]C(=O)OCC(=O)C=CCC(C)(C)C: [CH2-]C(=O)OCC(=O)C=CCC(C)(C)C, 49.6
CC(=O)O[CH]C(=O)C=CCC(C)(C)C: CC(=O)O[CH-]C(=O)C=CCC(C)(C)C, 49.6
[NH]Cc1nnn(C(CO)C(O)(F)F)n1: [NH-]Cc1nnn(C(CO)C(O)(F)F)n1, 47.5
NCc1nnn(C(CO)C([O])(F)F)n1: NCc1nnn(C(CO)C([O-])(F)F)n1, 108.5
C#Cc1ccc2ccc([O])cc2n1: C#Cc1ccc2ccc([O-])cc2n1, 64.3